Calculated bond strengths of CCOC1(O)CCC1C (isolated molecules, 298.15 K, some bonds left out, machine-learned potential, ±2 kJ/mol)

{"bond": "C-C", "radicals_formed": "methyl radical, [CH3] + [CH2]OC1(O)CCC1C", "bond_dissociation_enthalpy_kj_per_mol": 368}
{"bond": "C-O", "radicals_formed": "CC[O] + CC1CC[C]1O", "bond_dissociation_enthalpy_kj_per_mol": 388}
{"bond": "C-C", "radicals_formed": "CCOC1(O)[CH]CC1 + methyl radical, [CH3]", "bond_dissociation_enthalpy_kj_per_mol": 388}
{"bond": "C-H", "radicals_formed": "C[CH]OC1(O)CCC1C + hydrogen atom, [H]", "bond_dissociation_enthalpy_kj_per_mol": 400}
{"bond": "C-H", "radicals_formed": "CCOC1(O)CC[C]1C + hydrogen atom, [H]", "bond_dissociation_enthalpy_kj_per_mol": 418}
{"bond": "C-H", "radicals_formed": "[CH2]C1CCC1(O)OCC + hydrogen atom, [H]", "bond_dissociation_enthalpy_kj_per_mol": 419}
{"bond": "C-O", "radicals_formed": "CCO[C]1CCC1C + hydroxyl radical, [OH]", "bond_dissociation_enthalpy_kj_per_mol": 423}
{"bond": "C-H", "radicals_formed": "CCOC1(O)C[CH]C1C + hydrogen atom, [H]", "bond_dissociation_enthalpy_kj_per_mol": 424}
{"bond": "C-H", "radicals_formed": "[CH2]COC1(O)CCC1C + hydrogen atom, [H]", "bond_dissociation_enthalpy_kj_per_mol": 429}
{"bond": "C-H", "radicals_formed": "CCOC1(O)[CH]CC1C + hydrogen atom, [H]", "bond_dissociation_enthalpy_kj_per_mol": 430}